Enthalpies of homolysis, computed (isolated molecules, 298.15 K, machine-learned potential, ±1.9 kJ/mol)

**FCc1ncccn1**

bond	radicals formed	enthalpy of homolysis (kJ/mol)
C-H	F[CH]c1ncccn1 + [H]	370
C-F	[F] + [CH2]c1ncccn1	415
C-C	[CH2]F + [c]1ncccn1	418
C-H	FCc1n[c]ccn1 + [H]	447
C-H	FCc1nc[c]cn1 + [H]	479

**Fc1ccnc(Br)n1**

bond	radicals formed	enthalpy of homolysis (kJ/mol)
C-Br	Fc1ccn[c]n1 + [Br]	325
C-H	Fc1c[c]nc(Br)n1 + [H]	456
C-H	Fc1[c]cnc(Br)n1 + [H]	491
C-F	[F] + Brc1n[c]ccn1	528

**Fc1ccnc(F)n1**

bond	radicals formed	enthalpy of homolysis (kJ/mol)
C-H	Fc1c[c]nc(F)n1 + [H]	458
C-H	Fc1[c]cnc(F)n1 + [H]	494
C-F	[F] + Fc1n[c]ccn1	530
C-F	Fc1ccn[c]n1 + [F]	542